## Calculated bond dissociation enthalpy by substituent (isolated molecules, 298.15 K, ±0.5 kcal/mol)

substituent      molecule                   product                            bond dissociation enthalpy (kcal/mol)
acetamido        CC(=O)NCNc1cccc(O)c1       CC(=O)NCNc1[c]ccc(O)c1 + [H]       112.3
hydroxy          OCNc1cccc(O)c1             OCNc1[c]ccc(O)c1 + [H]             112.9
methylsulfonyl   CS(=O)(=O)CNc1cccc(O)c1    CS(=O)(=O)CNc1[c]ccc(O)c1 + [H]    113.1
mercapto         Oc1cccc(NCS)c1             Oc1cc[c]c(NCS)c1 + [H]             113.1
trifluoromethyl  Oc1cccc(NCC(F)(F)F)c1      Oc1cc[c]c(NCC(F)(F)F)c1 + [H]      113.2
amino            NCNc1cccc(O)c1             NCNc1[c]ccc(O)c1 + [H]             113.2
tert-butyl       CC(C)(C)CNc1cccc(O)c1      CC(C)(C)CNc1[c]ccc(O)c1 + [H]      113.4
hydroxymethyl    OCCNc1cccc(O)c1            OCCNc1[c]ccc(O)c1 + [H]            113.4
cyano            N#CCNc1cccc(O)c1           N#CCNc1[c]ccc(O)c1 + [H]           113.4
benzyl           Oc1cccc(NCCc2ccccc2)c1     Oc1cc[c]c(NCCc2ccccc2)c1 + [H]     113.5
methylthio       CSCNc1cccc(O)c1            CSCNc1[c]ccc(O)c1 + [H]            113.5
isopropyl        CC(C)CNc1cccc(O)c1         CC(C)CNc1[c]ccc(O)c1 + [H]         113.5
ethyl            CCCNc1cccc(O)c1            CCCNc1[c]ccc(O)c1 + [H]            113.5
acetoxy          CC(=O)OCNc1cccc(O)c1       CC(=O)OCNc1[c]ccc(O)c1 + [H]       113.5
nitro            O=[N+]([O-])CNc1cccc(O)c1  O=[N+]([O-])CNc1[c]ccc(O)c1 + [H]  113.5
ethynyl          C#CCNc1cccc(O)c1           C#CCNc1[c]ccc(O)c1 + [H]           113.6
vinyl            C=CCNc1cccc(O)c1           C=CCNc1[c]ccc(O)c1 + [H]           113.7
H                CNc1cccc(O)c1              CNc1[c]ccc(O)c1 + [H]              113.7
cyclopropyl      Oc1cccc(NCC2CC2)c1         Oc1cc[c]c(NCC2CC2)c1 + [H]         113.8
carboxy          O=C(O)CNc1cccc(O)c1        O=C(O)CNc1[c]ccc(O)c1 + [H]        113.8
aminomethyl      NCCNc1cccc(O)c1            NCCNc1[c]ccc(O)c1 + [H]            113.8
chloro           Oc1cccc(NCCl)c1            Oc1cc[c]c(NCCl)c1 + [H]            113.8
methyl           CCNc1cccc(O)c1             CCNc1[c]ccc(O)c1 + [H]             113.8
fluoro           Oc1cccc(NCF)c1             Oc1cc[c]c(NCF)c1 + [H]             113.9
bromo            Oc1cccc(NCBr)c1            Oc1cc[c]c(NCBr)c1 + [H]            113.9
phenyl           Oc1cccc(NCc2ccccc2)c1      Oc1cc[c]c(NCc2ccccc2)c1 + [H]      113.9
acetyl           CC(=O)CNc1cccc(O)c1        CC(=O)CNc1[c]ccc(O)c1 + [H]        114.0
formyl           O=CCNc1cccc(O)c1           O=CCNc1[c]ccc(O)c1 + [H]           114.0
dimethylamino    CN(C)CNc1cccc(O)c1         CN(C)CNc1[c]ccc(O)c1 + [H]         114.0
methoxycarbonyl  COC(=O)CNc1cccc(O)c1       COC(=O)CNc1[c]ccc(O)c1 + [H]       114.0
methoxy          COCNc1cccc(O)c1            COCNc1[c]ccc(O)c1 + [H]            114.1
carbamoyl        NC(=O)CNc1cccc(O)c1        NC(=O)CNc1[c]ccc(O)c1 + [H]        114.3